# Computed effects of one substituent (isolated molecules)

## Length of the C-C bond

| substituent | molecule | length of the C-C bond (Å) |
| --- | --- | --- |
| methylsulfonyl | CC(C)CC#CS(C)(=O)=O | 1.459 |
| difluoromethyl | CC(C)CC#CC(F)F | 1.460 |
| fluoromethyl | CC(C)CC#CCF | 1.461 |
| H | C#CCC(C)C | 1.461 |
| benzyl | CC(C)CC#CCc1ccccc1 | 1.462 |
| 2-oxopropyl | CC(=O)CC#CCC(C)C | 1.462 |

## Length of the C-S bond

| substituent | molecule | length of the C-S bond (Å) |
| --- | --- | --- |
| hydroxy | N#CCS(=O)(=O)NCO | 1.792 |
| nitro | N#CCS(=O)(=O)NC[N+](=O)[O-] | 1.793 |
| carboxy | N#CCS(=O)(=O)NCC(=O)O | 1.794 |
| hydroxymethyl | N#CCS(=O)(=O)NCCO | 1.794 |
| aminomethyl | N#CCS(=O)(=O)NCCN | 1.795 |
| acetyl | CC(=O)CNS(=O)(=O)CC#N | 1.795 |
| benzyl | N#CCS(=O)(=O)NCCc1ccccc1 | 1.796 |
| ethyl | CCCNS(=O)(=O)CC#N | 1.796 |
| methylsulfonyl | CS(=O)(=O)CNS(=O)(=O)CC#N | 1.796 |
| trifluoromethyl | N#CCS(=O)(=O)NCC(F)(F)F | 1.796 |
| bromo | N#CCS(=O)(=O)NCBr | 1.796 |
| fluoro | N#CCS(=O)(=O)NCF | 1.797 |
| chloro | N#CCS(=O)(=O)NCCl | 1.797 |
| dimethylamino | CN(C)CNS(=O)(=O)CC#N | 1.798 |
| methoxy | COCNS(=O)(=O)CC#N | 1.800 |
| cyano | N#CCNS(=O)(=O)CC#N | 1.800 |
| ethynyl | C#CCNS(=O)(=O)CC#N | 1.800 |
| amino | N#CCS(=O)(=O)NCN | 1.800 |
| acetoxy | CC(=O)OCNS(=O)(=O)CC#N | 1.801 |
| mercapto | N#CCS(=O)(=O)NCS | 1.801 |
| methylthio | CSCNS(=O)(=O)CC#N | 1.801 |
| vinyl | C=CCNS(=O)(=O)CC#N | 1.803 |
| tert-butyl | CC(C)(C)CNS(=O)(=O)CC#N | 1.803 |
| methoxycarbonyl | COC(=O)CNS(=O)(=O)CC#N | 1.804 |
| formyl | N#CCS(=O)(=O)NCC=O | 1.804 |
| phenyl | N#CCS(=O)(=O)NCc1ccccc1 | 1.804 |
| cyclopropyl | N#CCS(=O)(=O)NCC1CC1 | 1.804 |
| carbamoyl | N#CCS(=O)(=O)NCC(N)=O | 1.804 |
| methyl | CCNS(=O)(=O)CC#N | 1.804 |
| H | CNS(=O)(=O)CC#N | 1.805 |
| isopropyl | CC(C)CNS(=O)(=O)CC#N | 1.805 |
| acetamido | CC(=O)NCNS(=O)(=O)CC#N | 1.806 |

## Length of the C:O bond

| substituent | molecule | length of the C:O bond (Å) |
| --- | --- | --- |
| fluoro | NCc1cc(F)on1 | 1.324 |
| nitro | NCc1cc([N+](=O)[O-])on1 | 1.330 |
| bromo | NCc1cc(Br)on1 | 1.338 |
| acetamido | CC(=O)Nc1cc(CN)no1 | 1.339 |
| trifluoromethyl | NCc1cc(C(F)(F)F)on1 | 1.339 |
| H | NCc1ccon1 | 1.342 |
| fluoromethyl | NCc1cc(CF)on1 | 1.343 |
| methylsulfonyl | CS(=O)(=O)c1cc(CN)no1 | 1.343 |
| mercapto | NCc1cc(S)on1 | 1.343 |
| methylthio | CSc1cc(CN)no1 | 1.344 |
| methoxycarbonyl | COC(=O)c1cc(CN)no1 | 1.345 |
| methyl | Cc1cc(CN)no1 | 1.347 |
| ethyl | CCc1cc(CN)no1 | 1.348 |
| cyano | N#Cc1cc(CN)no1 | 1.348 |
| 4-methylphenyl | Cc1ccc(-c2cc(CN)no2)cc1 | 1.348 |
| hydroxymethyl | NCc1cc(CO)on1 | 1.348 |
| carbamoyl | NCc1cc(C(N)=O)on1 | 1.349 |
| carboxymethyl | NCc1cc(CC(=O)O)on1 | 1.349 |
| ethynyl | C#Cc1cc(CN)no1 | 1.352 |